Electron affinities of radicals, calculated (gas phase, 298.15 K, from a machine-learned potential, ±2 kJ/mol)

{"radical": "C=C(C)CC(O)C([O])[Si](C)(C)C", "anion": "C=C(C)CC(O)C([O-])[Si](C)(C)C", "electron_affinity_kj_per_mol": 211.1}
{"radical": "C=C(C)CC([O])C(O)[Si](C)(C)C", "anion": "C=C(C)CC([O-])C(O)[Si](C)(C)C", "electron_affinity_kj_per_mol": 263.2}